A relaxed molecule: calculated positions (Å); atoms in no particular order

{"atoms": ["H", "C", "H", "H", "O", "C", "H", "H", "N", "O", "H", "C", "H", "H", "C", "N", "H", "H", "C", "C"],
 "positions": [[2.099, -3.85, 0.456], [0.415, -0.903, 0.007], [0.121, -2.924, -1.519], [-2.262, 2.786, -1.111], [-0.29, -1.098, -0.99], [1.3, -1.891, 0.559], [-2.536, 3.758, 0.351], [-1.032, 0.913, -0.761], [-0.562, 1.3, 0.041], [-0.218, 3.017, 1.454], [0.088, 0.289, 1.754], [-1.781, 3.364, -0.325], [0.902, -4.492, -1.423], [-1.26, 4.209, -0.771], [1.422, -3.133, 0.008], [0.761, -3.566, -1.073], [1.884, -1.65, 1.433], [1.371, 0.874, 0.721], [0.369, 0.438, 0.709], [-0.789, 2.56, 0.477]]}

Bonds of each atom but hydrogen, with their lengths:
C2: O5 1.237, C6 1.437, C19 1.514
O5: C2 1.237
C6: C2 1.437, C15 1.364, H17 1.078
N9: H8 1.007, C19 1.434, C20 1.352
O10: C20 1.220
C12: H4 1.088, H7 1.087, H14 1.088, C20 1.508
C15: H1 1.083, C6 1.364, N16 1.339
N16: H3 1.010, H13 1.000, C15 1.339
C19: C2 1.514, N9 1.434, H11 1.092, H18 1.093
C20: N9 1.352, O10 1.220, C12 1.508

Double bonds: C2=O5, C6=C15, O10=C20

C6=C15 Z: C2 and N16 on the same side

SMILES: CC(=O)NCC(=O)/C=C\N

Atoms in the order of the SMILES: C12, C20, O10, N9, C19, C2, O5, C6, C15, N16